# Computed heats of reaction (gas phase, 298.15 K, from a machine-learned potential, ±3 kJ/mol)

| reaction | type | ΔH (kJ/mol) | ΔG (kJ/mol) |
| --- | --- | --- | --- |
| CCCC(Cl)CCCF + Cl → CCCCCCCF + ClCl | reverse of the chlorination of a saturated carbon | 136 | 131 |
| CC(C)C1COC(C(=O)O)C1 → O=C(O)C1CC(C2CC2)CO1 + [H][H] | reverse of the opening of the three-membered ring with hydrogen | 157 | 123 |